**Enthalpies of isomers (calculated, gas phase, 298.15 K, ±0.3 kcal/mol)**

C9H12O2

isomer,enthalpy above the lowest of these (kcal/mol)
CC#C[C@H]1CC[C@H]1CC(=O)O,0.0
CC#C[C@H]1CC[C@@H]1CC(=O)O,0.0

C6H9FO

isomer,enthalpy above the lowest of these (kcal/mol)
COC[C@H]1C=C1CF,58.5
CC(=O)C/C=C/CF,0.0
OC[C@H]1C[C@@H]1/C=C\F,22.4
C=CC[C@H](O)/C=C\F,16.3